# Reaction enthalpies from bond strengths (calculated, isolated molecules, 298.15 K, bond dissociation enthalpies in kJ/mol, ±2 kJ/mol)

O=CCCC1CCC1 + OO -> O + O=C(O)CCC1CCC1: ΔH -371.9 kJ/mol
  broken: H-C in O=CCCC1CCC1 372.6, O-O in OO 209.5
  formed: H-O in O 496.4, C-O in O=C(O)CCC1CCC1 457.6